# Computed electron affinities of radicals (gas phase, 298.15 K, from a machine-learned potential, ±2 kJ/mol)

radical: anion; electron affinity (kJ/mol)
[CH2]S(=O)(=O)N1CCC(N)CC1=O: [CH2-]S(=O)(=O)N1CCC(N)CC1=O; 239
CS(=O)(=O)N1CCC([NH])CC1=O: CS(=O)(=O)N1CCC([NH-])CC1=O; 171
CS(=O)(=O)N1CCC(N)[CH]C1=O: CS(=O)(=O)N1CCC(N)[CH-]C1=O; 227